Calculated conformers (isolated molecules, atoms numbered as in the SMILES, hydrogens last, machine-learned potential, ±0.4 kJ/mol):

O[C@@H]([C@@H](O)COc1ccccc1)[C@H]1CO1

| conformer | shape | ΔE (kJ/mol) |
| --- | --- | --- |
| 1 | H16-O1-C2-C3 -41°; O1-C2-C3-O4 55°; C2-C3-O4-H19 176°; C2-C3-C5-O6 178°; C3-C5-O6-C7 178°; hydrogen bond O1-H···O4 2.16 Å | 0.00 |
| 2 | H16-O1-C2-C3 -161°; O1-C2-C3-O4 178°; C2-C3-O4-H19 167°; C2-C3-C5-O6 -178°; C3-C5-O6-C7 -81°; hydrogen bond O1-H···O15 2.15 Å | 0.49 |
| 3 | H16-O1-C2-C3 45°; O1-C2-C3-O4 -54°; C2-C3-O4-H19 166°; C2-C3-C5-O6 -171°; C3-C5-O6-C7 175°; hydrogen bond O1-H···O4 2.17 Å | 3.32 |
| 4 | H16-O1-C2-C3 -160°; O1-C2-C3-O4 52°; C2-C3-O4-H19 -48°; C2-C3-C5-O6 51°; C3-C5-O6-C7 79°; hydrogen bond O1-H···O15 2.12 Å; hydrogen bond O4-H···O1 2.18 Å | 4.58 |

O[C@@H]([C@H](O)COc1ccccc1)[C@@H]1CO1

| conformer | shape | ΔE (kJ/mol) |
| --- | --- | --- |
| 1 | H16-O1-C2-C3 -35°; O1-C2-C3-O4 49°; C2-C3-O4-H19 55°; C2-C3-C5-O6 -66°; C3-C5-O6-C7 179°; hydrogen bond O1-H···O4 2.15 Å; hydrogen bond O4-H···O15 2.06 Å | 0.00 |
| 2 | H16-O1-C2-C3 -89°; O1-C2-C3-O4 -171°; C2-C3-O4-H19 -172°; C2-C3-C5-O6 -179°; C3-C5-O6-C7 -178°; hydrogen bond O1-H···O15 2.13 Å | 1.61 |
| 3 | H16-O1-C2-C3 -178°; O1-C2-C3-O4 -56°; C2-C3-O4-H19 44°; C2-C3-C5-O6 -72°; C3-C5-O6-C7 173°; hydrogen bond O4-H···O1 2.17 Å | 4.57 |
| 4 | H16-O1-C2-C3 -80°; O1-C2-C3-O4 -56°; C2-C3-O4-H19 41°; C2-C3-C5-O6 43°; C3-C5-O6-C7 176°; hydrogen bond O1-H···O15 2.21 Å; hydrogen bond O4-H···O1 2.22 Å | 5.60 |
| 5 | H16-O1-C2-C3 -91°; O1-C2-C3-O4 -171°; C2-C3-O4-H19 -173°; C2-C3-C5-O6 -179°; C3-C5-O6-C7 83°; hydrogen bond O1-H···O15 2.10 Å | 6.47 |

O[C@H]([C@@H]1CO1)[C@@H](O)COc1ccccc1

| conformer | shape | ΔE (kJ/mol) |
| --- | --- | --- |
| 1 | H16-O1-C2-C3 37°; O1-C2-C3-C4 34°; O1-C2-C6-O7 -176°; C2-C6-O7-H22 170°; C2-C6-C8-O9 -177°; hydrogen bond O1-H···O5 2.11 Å | 0.00 |
| 2 | H16-O1-C2-C3 35°; O1-C2-C3-C4 34°; O1-C2-C6-O7 180°; C2-C6-O7-H22 84°; C2-C6-C8-O9 -69°; hydrogen bond O1-H···O5 2.09 Å | 1.12 |
| 3 | H16-O1-C2-C3 -52°; O1-C2-C3-C4 137°; O1-C2-C6-O7 56°; C2-C6-O7-H22 -49°; C2-C6-C8-O9 57°; hydrogen bond O7-H···O1 2.22 Å | 3.12 |
| 4 | H16-O1-C2-C3 -51°; O1-C2-C3-C4 136°; O1-C2-C6-O7 -178°; C2-C6-O7-H22 168°; C2-C6-C8-O9 -176° | 4.52 |
| 5 | H16-O1-C2-C3 93°; O1-C2-C3-C4 3°; O1-C2-C6-O7 49°; C2-C6-O7-H22 54°; C2-C6-C8-O9 49°; hydrogen bond O1-H···O7 2.12 Å; hydrogen bond O7-H···O5 2.03 Å | 5.53 |

c1coc(-c2cc(C3CCC3)on2)c1

| conformer | shape | ΔE (kJ/mol) |
| --- | --- | --- |
| 1 | O3-C4-C5-C6 0°; C6-C7-C8-C9 128° | 0.00 |
| 2 | O3-C4-C5-C6 0°; C6-C7-C8-C9 -53° | 3.47 |
| 3 | O3-C4-C5-C6 -8°; C6-C7-C8-C9 129° | 4.77 |
| 4 | O3-C4-C5-C6 -180°; C6-C7-C8-C9 128° | 5.54 |
| 5 | O3-C4-C5-C6 0°; C6-C7-C8-C9 -165° | 6.65 |